Computed reaction enthalpies from bond strengths (isolated molecules, 298.15 K, bond dissociation enthalpies in kcal/mol, machine-learned potential, ±0.6 kcal/mol)

COC(=O)CCCCC(C)(C)C + N (ammonia) -> CC(C)(C)CCN + CCC(=O)OC; broken C-C in COC(=O)CCCCC(C)(C)C 88.8, N-H in N (ammonia) 107.2; formed C-N in CC(C)(C)CCN 84.4, C-H in CCC(=O)OC 101.8; ΔH 196.0 - 186.2 = 9.8 kcal/mol

COC(=O)CCCCC(C)=O + ClCl (chlorine) -> Cl (hydrogen chloride) + COC(=O)CCC(Cl)CC(C)=O; broken H-C in COC(=O)CCCCC(C)=O 98.3, Cl-Cl in ClCl (chlorine) 57.8; formed H-Cl in Cl (hydrogen chloride) 103.0, C-Cl in COC(=O)CCC(Cl)CC(C)=O 83.9; ΔH 156.1 - 186.9 = -30.8 kcal/mol